**Geometry (calculated, gas phase, Å, at the energy minimum)**

35
C11H18N2O4
H -0.6462 3.0638 -0.3876
O -0.5783 -0.7284 -2.6622
H 0.9599 2.0766 1.3167
C -1.8221 1.2784 -2.1461
O 0.6418 -1.3905 3.2242
H 0.6396 0.9319 -0.9437
H -1.0036 -1.6285 -0.8487
O 0.8995 -3.0273 -1.3682
H 1.7722 -3.4210 -1.4971
N 1.3242 -0.5670 1.2330
C -1.4879 1.1105 -0.6717
H -1.0749 1.9146 -2.6266
C -0.2578 -0.9620 -1.2999
H -2.2830 0.5096 -0.2084
C 0.1034 1.5077 1.6924
H 0.2521 1.3470 2.7589
C 1.0673 -1.6989 -1.3975
H -1.8725 1.8799 1.9783
C -1.4168 2.4384 0.0750
H -2.3633 2.9722 -0.0207
N -1.0951 2.3034 1.4875
H -0.7127 -0.4586 1.4199
C 2.8808 -1.8909 2.5415
C -1.8297 -0.0763 -2.8234
C 0.0876 0.1463 0.9848
H 2.0924 -0.4466 0.5952
H -2.7964 1.7581 -2.2652
H -2.6258 -0.7053 -2.4056
H 2.7556 -2.9194 2.8693
H 3.4678 -1.8647 1.6257
C 1.5155 -1.2690 2.3817
O 2.1423 -1.1718 -1.5294
H 3.4171 -1.3549 3.3226
H -1.9800 0.0043 -3.8971
C -0.1730 0.3385 -0.5072

Structure: CC(=O)N[C@H]1CNC[C@H]2CCO[C@@H](C(=O)O)[C@@H]21

31
C13H13NO4
C 1.8896 -1.8076 -0.2581
C -1.0081 1.0015 -1.7874
H -1.1050 -1.2939 -3.0615
H 2.8491 0.6944 -0.6140
C -2.6434 -0.0514 -0.2272
C 0.9848 -1.8079 -1.4710
C 2.1292 0.6523 0.1923
O -0.7713 -2.9113 -0.3122
O 1.3551 -1.5507 -2.5916
H -0.3256 0.9507 -2.6251
C -0.4948 -2.1425 -1.2055
C 1.5598 -0.5726 0.5444
N 0.4357 2.9640 2.5691
C 0.6224 -0.6213 1.5758
H -2.4261 -1.9882 -2.0718
O 0.9732 4.0071 2.2275
H 2.9196 -1.7911 -0.6050
H 0.1720 -1.5673 1.8429
C -1.5007 -1.4157 -2.0563
C 1.7729 1.8164 0.8557
H -3.6610 -0.2610 -0.5610
H -2.3805 -0.8273 0.4946
H -2.6320 0.9126 0.2765
H -1.1181 1.9523 -1.2839
C 0.8327 1.7343 1.8717
H -0.4723 0.5194 3.0489
H 1.7013 -2.7039 0.3296
C 0.2517 0.5349 2.2495
H 2.2007 2.7724 0.5984
O -0.4116 2.8700 3.4450
C -1.6996 -0.0686 -1.3900

Structure: C=C(C)CC(=O)C(=O)Cc1ccc([N+](=O)[O-])cc1

19
C5H9FNO2P
H -3.1225 -1.7811 0.7233
C -1.1804 0.4002 0.2441
F 3.0724 2.3407 -2.0541
H 2.1474 1.9895 -0.3021
C -2.1033 -2.0997 0.9370
H 1.2454 -0.5612 1.8584
P -1.1654 -0.7066 1.6836
H 0.6445 -2.1607 2.3013
O -0.3903 1.7480 -1.3127
C 2.0582 1.7436 -1.3580
H -2.1369 0.7579 -0.1359
C 0.7361 2.2453 -1.9049
H 2.1268 0.6636 -1.4709
C 0.5448 -1.3469 1.5840
H -1.6391 -2.4663 0.0223
H 0.7867 -1.7077 0.5854
H -2.1529 -2.9092 1.6639
O 0.6214 3.0266 -2.7961
N -0.0930 0.8241 -0.2686

Structure: CP(C)/C=N/OC(=O)CF

21
C6H6F3N3O3
C 2.6966 0.5390 -0.9352
H 4.2749 2.9575 -0.6016
O 2.2694 0.1278 1.3838
C -3.0394 -0.4637 0.8276
H 2.1965 1.2000 -1.6383
N -0.5672 -0.1969 0.9997
H -3.7367 0.3100 0.5136
F -4.7609 -2.0396 0.8716
C -3.5688 -1.7903 0.3268
N 3.9885 1.0856 -0.5870
H 2.8523 -0.4178 -1.4414
O 3.7352 2.3954 -0.0424
C 1.8169 0.2759 0.2761
F -3.7182 -1.7961 -0.9980
H 4.3269 0.5720 0.2223
N -0.1626 0.3848 -1.1445
H -3.0043 -0.5045 1.9122
F -2.7544 -2.7958 0.6465
C -1.6713 -0.1702 0.3307
O -1.5213 0.1709 -0.9591
C 0.3481 0.1561 0.0367

Structure: O=C(CNO)c1noc(CC(F)(F)F)n1

21
C9H9NO2
H -1.0826 -1.2723 3.1200
H 2.4004 -1.1075 -0.3737
O -2.6632 1.6052 -0.6361
C -0.4123 -0.3065 1.3331
N -1.8865 0.7587 -1.0615
C 0.5606 -0.2572 0.3315
H -1.0231 1.9011 -3.3646
H 2.5473 -2.7867 1.4269
H -1.2295 0.4018 1.3353
O -2.1556 -0.4154 -1.2506
H 0.4940 2.5374 -2.7093
C -0.3246 -1.2473 2.3504
C 1.7168 -2.0957 1.4024
C 1.6337 -1.1503 0.3888
C 0.5260 0.7223 -0.7625
C -0.5297 2.2679 -2.4646
C -0.5314 1.2249 -1.4007
H 0.8000 -2.8778 3.1794
H -1.0621 3.1552 -2.1265
C 0.7349 -2.1479 2.3853
H 1.4871 1.0900 -1.1029

Structure: C/C(=C/c1ccccc1)[N+](=O)[O-]

24
C8H14OS
C -1.8208 1.1757 -2.9815
C 1.4196 -0.4399 1.9545
H -0.7814 1.3932 -3.2273
H 1.9962 -2.3498 1.1631
H 1.0618 -0.7256 2.9343
C -1.3286 -0.9076 0.2819
H 0.7096 1.6495 2.2564
H 3.0167 0.8229 2.8520
H 1.6480 -1.1371 -0.0572
H -2.1459 0.3709 -3.6417
O -2.6980 1.2640 -0.7693
H -2.4357 2.0547 -3.1465
H -2.3528 -1.2679 0.3672
C 1.3317 -1.5208 0.9153
C 2.5887 0.5048 1.9142
C -1.0601 -0.4336 -1.1334
H 3.2983 0.3810 1.1089
H -0.0204 -0.1150 -1.2525
H -1.1979 -1.2507 -1.8457
H 1.0117 1.2036 0.5192
H -1.2181 -0.0937 0.9938
S -0.2960 -2.3023 0.7804
C -1.9393 0.7281 -1.5469
C 1.2126 0.9956 1.5608

Structure: CC(=O)CCSCC1CC1